**Conformers (computed, gas phase, atoms numbered as in the SMILES, hydrogens last, machine-learned potential, ±0.004 eV)**

O/N=C/[C@H]1[C@@H](Cl)CCN[C@H]1S

conformer,shape,ΔE (eV)
1,H12-O1-N2-C3 179°; N2-C3-C4-C5 123°; N9-C10-S11-H22 67°; C3 on C4 axial; Cl6 on C5 equatorial; S11 on C10 equatorial,0.000
2,H12-O1-N2-C3 -180°; N2-C3-C4-C5 112°; N9-C10-S11-H22 74°; C3 on C4 equatorial; Cl6 on C5 axial; S11 on C10 axial,0.013
3,H12-O1-N2-C3 179°; N2-C3-C4-C5 -81°; N9-C10-S11-H22 -66°; C3 on C4 axial; Cl6 on C5 equatorial; S11 on C10 equatorial,0.064
4,H12-O1-N2-C3 180°; N2-C3-C4-C5 120°; N9-C10-S11-H22 -83°; C3 on C4 axial; Cl6 on C5 equatorial; S11 on C10 equatorial,0.079
5,H12-O1-N2-C3 177°; N2-C3-C4-C5 29°; N9-C10-S11-H22 77°; C3 on C4 equatorial; Cl6 on C5 axial; S11 on C10 axial,0.082

O/N=C/[C@H]1[C@@H](Cl)CCN[C@@H]1S

conformer,shape,ΔE (eV)
1,H12-O1-N2-C3 -179°; N2-C3-C4-C5 97°; N9-C10-S11-H22 -62°; C3 on C4 equatorial; Cl6 on C5 axial; S11 on C10 equatorial,0.000
2,H12-O1-N2-C3 -179°; N2-C3-C4-C5 104°; N9-C10-S11-H22 54°; C3 on C4 equatorial; Cl6 on C5 axial; S11 on C10 equatorial,0.041
3,H12-O1-N2-C3 -179°; N2-C3-C4-C5 106°; N9-C10-S11-H22 159°; C3 on C4 equatorial; Cl6 on C5 axial; S11 on C10 equatorial,0.065
4,H12-O1-N2-C3 180°; N2-C3-C4-C5 113°; N9-C10-S11-H22 -146°; C3 on C4 equatorial; Cl6 on C5 axial; S11 on C10 equatorial,0.082
5,H12-O1-N2-C3 -178°; N2-C3-C4-C5 -119°; N9-C10-S11-H22 -175°; C3 on C4 equatorial; Cl6 on C5 axial; S11 on C10 equatorial,0.155

O/N=C/[C@@H]1[C@@H](Cl)CCN[C@H]1S

conformer,shape,ΔE (eV)
1,H12-O1-N2-C3 -179°; N2-C3-C4-C5 -121°; N9-C10-S11-H22 -50°; C3 on C4 equatorial; Cl6 on C5 equatorial; S11 on C10 equatorial,0.000
2,H12-O1-N2-C3 179°; N2-C3-C4-C5 47°; N9-C10-S11-H22 -56°; C3 on C4 equatorial; Cl6 on C5 equatorial; S11 on C10 equatorial,0.004
3,H12-O1-N2-C3 -178°; N2-C3-C4-C5 -129°; N9-C10-S11-H22 145°; C3 on C4 equatorial; Cl6 on C5 equatorial; S11 on C10 equatorial,0.019
4,H12-O1-N2-C3 -180°; N2-C3-C4-C5 86°; N9-C10-S11-H22 172°; C3 on C4 equatorial; Cl6 on C5 equatorial; S11 on C10 equatorial,0.041

CO[C@H](Cl)CCOC(C)=O

conformer,shape,ΔE (eV)
1,C1-O2-C3-Cl4 -71°; O2-C3-C5-C6 -63°; C3-C5-C6-O7 -63°; C5-C6-O7-C8 -179°; C6-O7-C8-C9 -180°,0.000
2,C1-O2-C3-Cl4 -70°; O2-C3-C5-C6 180°; C3-C5-C6-O7 170°; C5-C6-O7-C8 -82°; C6-O7-C8-C9 180°,0.037
3,C1-O2-C3-Cl4 -73°; O2-C3-C5-C6 -65°; C3-C5-C6-O7 -68°; C5-C6-O7-C8 134°; C6-O7-C8-C9 179°,0.041
4,C1-O2-C3-Cl4 -69°; O2-C3-C5-C6 54°; C3-C5-C6-O7 173°; C5-C6-O7-C8 81°; C6-O7-C8-C9 179°,0.041
5,C1-O2-C3-Cl4 -69°; O2-C3-C5-C6 56°; C3-C5-C6-O7 -171°; C5-C6-O7-C8 -81°; C6-O7-C8-C9 -180°,0.052

C=C(C)/C(C)=C/Cl

conformer,shape,ΔE (eV)
1,C1-C2-C4-C5 0°,0.000
2,C1-C2-C4-C5 -134°,0.092

O=C(O)[SiH2]OCC(F)F

conformer,shape,ΔE (eV)
1,O1-C2-O3-H10 0°; O1-C2-Si4-O5 5°; C2-Si4-O5-C6 83°; Si4-O5-C6-C7 -59°; O5-C6-C7-F8 -176°,0.000
2,O1-C2-O3-H10 0°; O1-C2-Si4-O5 13°; C2-Si4-O5-C6 -60°; Si4-O5-C6-C7 119°; O5-C6-C7-F8 -179°,0.010
3,O1-C2-O3-H10 0°; O1-C2-Si4-O5 9°; C2-Si4-O5-C6 -53°; Si4-O5-C6-C7 -95°; O5-C6-C7-F8 67°,0.020
4,O1-C2-O3-H10 1°; O1-C2-Si4-O5 -173°; C2-Si4-O5-C6 88°; Si4-O5-C6-C7 -69°; O5-C6-C7-F8 -175°,0.021
5,O1-C2-O3-H10 0°; O1-C2-Si4-O5 174°; C2-Si4-O5-C6 55°; Si4-O5-C6-C7 94°; O5-C6-C7-F8 175°,0.043